**Calculated reaction energies (isolated molecules, 298.15 K, from a machine-learned potential, ±3 kJ/mol)**

reaction: type; ΔH (kJ/mol); ΔG (kJ/mol); log10 K
CNC1CCSc2ccc(OCc3nc[nH]n3)cc21 + ClCl (chlorine) ⇌ CNC1CCSc2ccc(OCc3nc[nH]n3)c(Cl)c21 + Cl (hydrogen chloride): chlorination of the aromatic ring; -115; -112; 19.6
CNC1CNC(Cl)C1O ⇌ CNC1C=C(Cl)NC1 + O (water): loss of water; 57; 6; -1.1